# Reaction energies (computed, gas phase, 298.15 K, from a machine-learned potential, ±3 kJ/mol)

reaction: type; heat of reaction (kJ/mol)
CSCc1ccc(N)cc1 + hydrogen peroxide (OO) -> CS(=O)Cc1ccc(N)cc1 + water (O): oxidation of the sulfur atom with hydrogen peroxide; -222.5
CSCc1ccc(N)cc1 + methane (C) -> dimethyl sulfide (CSC) + Cc1ccc(N)cc1: exchange of groups with methane; 18.3
COCCC(=O)OC(=O)COC(F)(F)F + methane (C) -> COC(F)(F)F + COCCC(=O)OC(C)=O: exchange of groups with methane; -1.7
COCCC(=O)OC(=O)COC(F)(F)F + water (O) -> COCCC(=O)O + O=C(O)COC(F)(F)F: hydrolysis of the C(=O)-O bond; -37.2
C=C(C)C1=CCC1 + water (O) -> C=C(C)C1(O)CCC1: addition of water to the C=C bond; -41.4
C=C(C)C1=CCC1 + bromine (BrBr) -> CC(Br)(CBr)C1=CCC1: addition of bromine to the C=C bond; -108.5
Cc1cc([Si](C)(C)C)on1 + nitric acid (O[N+](=O)[O-]) -> Cc1noc([Si](C)(C)C)c1[N+](=O)[O-] + water (O): nitration of the aromatic ring with nitric acid; -118.1
Cc1cc([Si](C)(C)C)on1 + chlorine (ClCl) -> C[Si](C)(C)c1cc(CCl)no1 + hydrogen chloride (Cl): chlorination of a saturated carbon; -106.9
COc1cccc2cc(OC(C)=O)[nH]c12 + methane (C) -> ethane (CC) + COc1cccc2cc(OC=O)[nH]c12: exchange of groups with methane; 43.9
COc1cccc2cc(OC(C)=O)[nH]c12 + chlorine (ClCl) -> COc1c(Cl)ccc2cc(OC(C)=O)[nH]c12 + hydrogen chloride (Cl): chlorination of the aromatic ring; -108.2
C#CC(C)CCC(F)(F)F + hydrogen ([H][H]) -> C=CC(C)CCC(F)(F)F: hydrogenation of the C#C bond to C=C; -168.5
C#CC(C)CCC(F)(F)F + methane (C) -> C#CC(C)CC + CC(F)(F)F: exchange of groups with methane; 8.8